## Isomers (calculated, gas phase, 298.15 K)

### C6H10Si (±0.17 kcal/mol)

{"isomer": "C=CC(=C)/C=C/[SiH3]", "relative_enthalpy_kcal_per_mol": 0.0}
{"isomer": "C=CC(=C)/C=C\\[SiH3]", "relative_enthalpy_kcal_per_mol": 1.1}

### C13H17NO3S (±0.3 kcal/mol)

{"isomer": "O=C(Oc1ccon1)[C@@H]1CC[C@H]2CCSC[C@@H]2C1", "relative_enthalpy_kcal_per_mol": 0.0}
{"isomer": "O=C(Oc1ccon1)[C@@H]1CC[C@H]2CCSC[C@H]2C1", "relative_enthalpy_kcal_per_mol": 2.9}
{"isomer": "O=C(Oc1ccon1)[C@@H]1CC[C@@H]2CCSC[C@H]2C1", "relative_enthalpy_kcal_per_mol": 6.4}
{"isomer": "O=C(Oc1ccon1)[C@@H]1CC[C@@H]2CCSC[C@@H]2C1", "relative_enthalpy_kcal_per_mol": 7.2}

### C12H15F (±0.2 kcal/mol)

{"isomer": "CC(C)c1cccc(/C=C/CF)c1", "relative_enthalpy_kcal_per_mol": 0.0}
{"isomer": "CC(C)c1cccc(/C=C\\CF)c1", "relative_enthalpy_kcal_per_mol": 1.6}

### C12H20N4O3S3 (±0.3 kcal/mol)

{"isomer": "CC(=O)c1n[nH]c(CS[C@@H]2C[C@H](S)CC[C@@H](S(N)(=O)=O)C2)n1", "relative_enthalpy_kcal_per_mol": 0.0}
{"isomer": "CC(=O)c1n[nH]c(CS[C@@H]2C[C@@H](S)CC[C@@H](S(N)(=O)=O)C2)n1", "relative_enthalpy_kcal_per_mol": 2.5}
{"isomer": "CC(=O)c1n[nH]c(CS[C@@H]2C[C@H](S)CC[C@H](S(N)(=O)=O)C2)n1", "relative_enthalpy_kcal_per_mol": 3.9}
{"isomer": "CC(=O)c1n[nH]c(CS[C@@H]2C[C@@H](S)CC[C@H](S(N)(=O)=O)C2)n1", "relative_enthalpy_kcal_per_mol": 4.4}

### C8H11NO (±0.5 kcal/mol)

{"isomer": "Cc1c(O)cccc1CN", "relative_enthalpy_kcal_per_mol": 0.0}
{"isomer": "NCc1ccc(CO)cc1", "relative_enthalpy_kcal_per_mol": 6.8}
{"isomer": "NCCOc1ccccc1", "relative_enthalpy_kcal_per_mol": 11.2}
{"isomer": "O=C/N=C/C=C/C1CCC1", "relative_enthalpy_kcal_per_mol": 42.5}
{"isomer": "C#CCC/N=C/CC(C)=O", "relative_enthalpy_kcal_per_mol": 53.5}
{"isomer": "C=CO[C@@H](C#CC)/C=C\\N", "relative_enthalpy_kcal_per_mol": 73.2}

### C8H9NO3 (±0.5 kcal/mol)

{"isomer": "N#CCCC(=O)/C=C/CC(=O)O", "relative_enthalpy_kcal_per_mol": 0.0}
{"isomer": "CC(=O)O/C=C/C(=O)CCC#N", "relative_enthalpy_kcal_per_mol": 6.9}
{"isomer": "COC(=O)CC(=O)/C=C/CC#N", "relative_enthalpy_kcal_per_mol": 13.4}
{"isomer": "CC(=O)[C@@H](O)/C=C/C(=O)CC#N", "relative_enthalpy_kcal_per_mol": 19.3}